Reaction enthalpies from bond strengths (computed, isolated molecules, 298.15 K, bond dissociation enthalpies in kJ/mol, ±3 kJ/mol):

Cc1cccc(COc2ccccc2)c1 + ClCl → Cc1cccc(COc2ccc(Cl)cc2)c1 + Cl
Broken: C-H in Cc1cccc(COc2ccccc2)c1 475.3, Cl-Cl in ClCl 242.0
Formed: C-Cl in Cc1cccc(COc2ccc(Cl)cc2)c1 408.3, H-Cl in Cl 431.1
ΔH = 717.3 - 839.4 = -122.1 kJ/mol